**Conformers of O=C(O)N1C[C@@H](Cl)[C@@H](O[C@H]2CNCN2)[C@@H](OC(F)(F)F)C1 (computed, gas phase, atoms numbered as in the SMILES, hydrogens last, ±0.004 eV)**

conformer,shape,ΔE (eV)
1,O1-C2-O3-H22 -1°; O1-C2-N4-C5 -10°; C6-C8-O9-C10 -113°; C8-O9-C10-C11 -175°; C8-C15-O16-C17 -103°,0.000
2,O1-C2-O3-H22 1°; O1-C2-N4-C5 167°; C6-C8-O9-C10 -113°; C8-O9-C10-C11 -174°; C8-C15-O16-C17 -103°,0.004
3,O1-C2-O3-H22 -1°; O1-C2-N4-C5 -11°; C6-C8-O9-C10 -117°; C8-O9-C10-C11 163°; C8-C15-O16-C17 -140°,0.040
4,O1-C2-O3-H22 1°; O1-C2-N4-C5 166°; C6-C8-O9-C10 -120°; C8-O9-C10-C11 155°; C8-C15-O16-C17 -117°,0.050
5,O1-C2-O3-H22 1°; O1-C2-N4-C5 166°; C6-C8-O9-C10 -116°; C8-O9-C10-C11 169°; C8-C15-O16-C17 -141°,0.067